# Calculated geometry (isolated molecules, Å, at the energy minimum)

## NC(=O)/C=C\C=N\c1ccccc1, C10H10N2O

Rotational constants (GHz): 2.386, 0.318, 0.287

23
NC(=O)/C=C\C=N\c1ccccc1 C10H10N2O
N 0.8798 -1.4093 4.6447
C 0.6386 -1.0027 3.3685
O -0.4890 -0.9788 2.9066
C 1.8634 -0.5922 2.6322
C 1.9062 -0.1873 1.3519
C 0.7836 -0.0795 0.4310
N 1.0161 0.3870 -0.7408
C -0.0755 0.5373 -1.6211
C -1.3483 0.9296 -1.1985
C -2.3709 1.0798 -2.1270
C -2.1374 0.8376 -3.4765
C -0.8666 0.4596 -3.8993
C 0.1642 0.3267 -2.9795
H 0.1030 -1.7318 5.1912
H 1.8059 -1.4762 5.0182
H 2.7926 -0.6189 3.1877
H 2.8600 0.1000 0.9273
H -0.1973 -0.4048 0.7661
H -1.5284 1.1398 -0.1534
H -3.3503 1.3947 -1.7955
H -2.9355 0.9567 -4.1950
H -0.6760 0.2803 -4.9479
H 1.1620 0.0524 -3.2908

## C[S@](=O)[C@H]1CCOC1=O, C5H8O3S

Rotational constants (GHz): 2.240, 1.258, 0.903

17
C[S@](=O)[C@H]1CCOC1=O C5H8O3S
C -0.6508 1.6349 1.8438
S 0.5596 0.4228 1.3218
O 1.8721 1.1026 1.2518
C -0.0347 0.3112 -0.4124
C 0.9626 -0.4834 -1.2374
C 0.4448 -1.9087 -1.0739
O -0.9762 -1.7838 -0.8652
C -1.2898 -0.5409 -0.4489
O -2.4017 -0.2162 -0.1441
H -1.6488 1.2448 1.6505
H -0.4680 2.5511 1.2854
H -0.4966 1.8026 2.9061
H -0.2231 1.3249 -0.7570
H 1.9862 -0.3561 -0.8910
H 0.9051 -0.1709 -2.2786
H 0.5895 -2.5322 -1.9501
H 0.8699 -2.4025 -0.2011

## C[S@](=O)[C@@H]1CCOC1=O, C5H8O3S

Rotational constants (GHz): 2.115, 1.373, 1.050

17
C[S@](=O)[C@@H]1CCOC1=O C5H8O3S
C 1.9056 1.5633 0.6193
S 0.8853 0.2528 1.2878
O 1.5226 -1.0332 0.9190
C -0.5690 0.4446 0.1989
C -1.5026 -0.7401 0.4202
C -1.0587 -1.7104 -0.6737
O -0.5311 -0.8846 -1.7303
C -0.2002 0.3330 -1.2715
O 0.3017 1.1787 -1.9559
H 2.1277 1.3607 -0.4246
H 2.8123 1.5605 1.2192
H 1.3870 2.5146 0.7258
H -0.9960 1.4218 0.4150
H -1.4135 -1.1798 1.4119
H -2.5345 -0.4301 0.2662
H -1.8742 -2.2875 -1.0971
H -0.2624 -2.3644 -0.3303

## CS[C@H]1COC(=O)[C@H]1OC(F)(F)F, C6H7F3O3S

Rotational constants (GHz): 1.019, 0.568, 0.470

20
CS[C@H]1COC(=O)[C@H]1OC(F)(F)F C6H7F3O3S
C 1.5920 -0.0811 -1.7547
S 0.1260 0.9689 -1.7743
C -0.9581 0.1304 -0.6060
C -1.3269 -1.3081 -0.9841
O -0.3769 -2.1606 -0.3171
C 0.2446 -1.4994 0.6816
O 1.1126 -1.9664 1.3493
C -0.3671 -0.1062 0.7867
O 0.6250 0.7997 1.2174
C 0.1713 1.8496 1.9237
F -0.3414 1.4794 3.1007
F 1.1789 2.6653 2.1403
F -0.7956 2.5158 1.2825
H 2.0717 -0.0706 -0.7787
H 1.3639 -1.1004 -2.0562
H 2.2693 0.3578 -2.4835
H -1.8429 0.7616 -0.5657
H -2.3260 -1.5712 -0.6359
H -1.2481 -1.4949 -2.0501
H -1.1723 -0.1695 1.5241

## CC[C@]1(/C=N/O)CC[C@@H]2CC[C@H]21, C10H17NO

Rotational constants (GHz): 1.115, 0.766, 0.623

29
CC[C@]1(/C=N/O)CC[C@@H]2CC[C@H]21 C10H17NO
C -1.4980 1.8032 -2.0613
C -0.2364 0.9979 -1.7797
C -0.2356 0.2991 -0.4165
C -1.3602 -0.6904 -0.3882
N -2.1978 -0.7549 0.5672
O -3.1196 -1.7958 0.3425
C -0.2574 1.3203 0.7853
C 0.8259 0.8993 1.8430
C 1.0977 -0.5229 1.3978
C 2.3012 -1.4893 1.2466
C 1.6936 -1.8390 -0.1539
C 1.0834 -0.4141 -0.1038
H -1.6492 2.5731 -1.3051
H -2.3819 1.1654 -2.0616
H -1.4382 2.2934 -3.0319
H -0.0997 0.2440 -2.5607
H 0.6390 1.6505 -1.8202
H -1.4394 -1.3919 -1.2193
H -3.7036 -1.7191 1.0996
H -0.0474 2.3199 0.4047
H -1.2459 1.3424 1.2373
H 1.7185 1.5176 1.7388
H 0.4528 1.0056 2.8600
H 0.2423 -1.1425 1.6855
H 2.4110 -2.2917 1.9716
H 3.2463 -0.9584 1.1331
H 0.9361 -2.6166 -0.0576
H 2.3739 -2.0800 -0.9669
H 1.8889 0.2753 -0.3865